Calculated enthalpies of homolysis of CC(=O)NC(=CC1CO1)C1CC1 (gas phase, 298.15 K, ±0.5 kcal/mol):

bond,radicals formed,enthalpy of homolysis (kcal/mol)
C-N,C[C]=O (acetyl radical) + [NH]C(=CC1CO1)C1CC1,78.5
C-C,[CH3] (methyl radical) + O=[C]NC(=CC1CO1)C1CC1,87.3
C-H,CC(=O)NC(=C[C]1CO1)C1CC1 + [H] (hydrogen atom),91.8
N-H,CC(=O)[N]C(=CC1CO1)C1CC1 + [H] (hydrogen atom),92.6
C-H,CC(=O)NC(=CC1CO1)[C]1CC1 + [H] (hydrogen atom),97.2
C-H,[CH2]C(=O)NC(=CC1CO1)C1CC1 + [H] (hydrogen atom),97.7
C-H,CC(=O)NC(=CC1[CH]O1)C1CC1 + [H] (hydrogen atom),103.9
C-N,CC([NH])=O + [C](=CC1CO1)C1CC1,105.5
C-C,CC(=O)N[C]=CC1CO1 + [CH]1CC1,108.4
C-H,CC(=O)NC(=CC1CO1)C1[CH]C1 + [H] (hydrogen atom),108.9
C-C,[CH]=C(NC(C)=O)C1CC1 + [CH]1CO1,109.4
C-H,CC(=O)NC(=[C]C1CO1)C1CC1 + [H] (hydrogen atom),111.3